Calculated tautomeric equilibria (isolated molecules, 298.15 K, ±1.2 to 3 kJ/mol)

tautomer A                 tautomer B                 ΔH (A to B) (kJ/mol)  ΔG (A to B) (kJ/mol)  B at equilibrium (%)
C=C(O)OC1CCCC(c2ccccc2)N1  CC(=O)OC1CCCC(c2ccccc2)N1  -129                  -132                  >99
COC(=CC=C(C)O)C1CC1        COC(=CCC(C)=O)C1CC1        -22                   -26                   >99
C=C(O)CC=C(OC)C1CC1        COC(=CCC(C)=O)C1CC1        -52                   -55                   >99
C=CCC(C)=O                 C=CC=C(C)O                 23                    25                    <1
CC=CC(C)=O                 C=CC=C(C)O                 42                    44                    <1
C=C(O)C=CC                 C=CC=C(C)O                 -2                    -3                    76
C=CCC(=C)O                 C=CC=C(C)O                 -24                   -24                   >99
CCC1C=C(O)N(N)C1           CCC1CC(=O)N(N)C1           -100                  -103                  >99
COC(O)=C1C=CC(N(C)C)=N1    COC(=O)c1ccc(N(C)C)[nH]1   -87                   -86                   >99
COC(=O)C1C=CC(N(C)C)=N1    COC(=O)c1ccc(N(C)C)[nH]1   -55                   -54                   >99
C=CCC1N=C(O)C1C1CCC1       C=CCC1NC(=O)C1C1CCC1       -67                   -67                   >99
C=CCC1NC(O)=C1C1CCC1       C=CCC1NC(=O)C1C1CCC1       -133                  -133                  >99